Geometry and vibrations (computed, gas phase, Å, at the energy minimum):

CCO[C@H]1C[C@H](F)CC[C@@H]1S(=O)(=O)NCC(=O)c1ccccc1, C16H22FNO4S

Harmonic vibrations (cm^-1): 16, 17, 21, 46, 54, 60, 71, 83, 92, 120, 153, 176, 186, 192, 231, 246, 250, 261, 280, 308, 325, 338, 344, 395, 405, 418, 430, 452, 473, 480, 490, 531, 549, 583, 612, 623, 643, 668, 701, 718, 769, 771, 799, 820, 830, 857, 864, 896, 930, 939, 942, 956, 992, 1000, 1009, 1014, 1016, 1019, 1023, 1050, 1062, 1093, 1103, 1106, 1117, 1133, 1148, 1162, 1166, 1177, 1180, 1184, 1189, 1202, 1233, 1259, 1268, 1279, 1300, 1306, 1312, 1325, 1336, 1344, 1348, 1355, 1379, 1381, 1382, 1395, 1409, 1419, 1424, 1442, 1448, 1484, 1485, 1492, 1493, 1502, 1508, 1511, 1533, 1533, 1631, 1650, 1745, 2997, 3032, 3033, 3036, 3049, 3050, 3059, 3064, 3070, 3077, 3081, 3096, 3115, 3126, 3131, 3136, 3186, 3193, 3201, 3210, 3215, 3498
Zero-point energy: 975.7 kJ/mol
Entropy at 298.15 K (vibrations below 60 cm^-1 counted as 60): 660.5 J/(mol K)
Rotational constants (GHz): 0.485, 0.102, 0.092

45
C16H22FNO4S
H 0.929 -5.210 6.053
H 2.949 1.506 -0.162
C 2.178 1.126 -0.832
H -2.540 -3.568 4.138
H -2.245 -0.878 0.495
O 0.274 -1.342 -1.462
H 2.471 2.727 -2.244
O -2.054 -0.608 -1.951
H 2.242 0.038 -0.846
C -1.469 -3.686 4.213
H 0.227 -0.782 1.875
H 2.372 -4.071 4.401
C 0.486 -4.602 5.278
H 0.796 2.674 -0.281
H -2.250 5.444 -3.416
C 1.367 1.141 -3.194
C 2.426 1.637 -2.234
C -1.271 5.017 -3.205
C 1.298 -3.961 4.350
H 1.371 -2.689 2.633
O -2.519 -2.160 2.117
H -0.907 5.428 -2.265
H -1.529 -4.963 5.931
H 1.405 0.052 -3.220
H 1.561 1.524 -4.194
F 3.669 1.180 -2.670
C -0.336 1.213 -1.302
C -1.364 3.513 -3.123
C 0.803 1.585 -0.353
H -1.243 1.740 -1.003
C -0.423 -1.429 1.281
O -0.063 3.006 -2.873
H -2.054 3.214 -2.327
H 0.216 -2.119 0.726
C 0.730 -3.178 3.352
C -0.657 -3.039 3.279
C -0.020 1.591 -2.763
C -0.899 -4.464 5.209
H 0.591 1.207 0.647
C -1.311 -2.218 2.227
H -0.773 1.150 -3.422
N -1.259 -0.657 0.385
S -0.849 -0.493 -1.191
H -0.585 5.309 -3.998
H -1.742 3.092 -4.060

C[S@](=O)/C=C/O, C3H6O2S

Harmonic vibrations (cm^-1): 86, 178, 186, 235, 296, 381, 399, 456, 498, 702, 792, 854, 955, 978, 985, 1110, 1136, 1203, 1328, 1336, 1384, 1455, 1473, 1684, 3044, 3150, 3158, 3159, 3210, 3817
Zero-point energy: 237.0 kJ/mol
Entropy at 298.15 K (vibrations below 60 cm^-1 counted as 60): 350.5 J/(mol K)
Rotational constants (GHz): 6.803, 1.528, 1.363

12
C3H6O2S
C -1.478 1.001 -0.249
H -1.584 1.633 0.621
O -2.280 1.399 -1.257
C 1.884 -0.461 0.461
C -0.633 -0.032 -0.266
S 0.253 -0.399 1.210
H 1.875 -1.211 -0.328
H 2.578 -0.756 1.244
O -0.061 -1.790 1.606
H 2.142 0.521 0.070
H -0.524 -0.709 -1.106
H -2.172 0.804 -2.005